Bond dissociation enthalpy by substituent, computed (gas phase, 298.15 K, ±0.02 eV)

| substituent | molecule | product | bond dissociation enthalpy (eV) |
| --- | --- | --- | --- |
| chloro | C=CC(N)C(=O)OCCl | C=CC(N)[C]=O + [O]CCl | 4.148 |
| methoxy | C=CC(N)C(=O)OCOC | C=CC(N)[C]=O + COC[O] | 4.150 |
| acetoxy | C=CC(N)C(=O)OCOC(C)=O | C=CC(N)[C]=O + CC(=O)OC[O] | 4.150 |
| nitro | C=CC(N)C(=O)OC[N+](=O)[O-] | C=CC(N)[C]=O + [O]C[N+](=O)[O-] | 4.262 |
| amino | C=CC(N)C(=O)OCN | C=CC(N)[C]=O + NC[O] | 4.277 |
| tert-butyl | C=CC(N)C(=O)OCC(C)(C)C | C=CC(N)[C]=O + CC(C)(C)C[O] | 4.292 |
| cyano | C=CC(N)C(=O)OCC#N | C=CC(N)[C]=O + N#CC[O] | 4.308 |
| cyclopropyl | C=CC(N)C(=O)OCC1CC1 | C=CC(N)[C]=O + [O]CC1CC1 | 4.310 |
| isopropyl | C=CC(N)C(=O)OCC(C)C | C=CC(N)[C]=O + CC(C)C[O] | 4.313 |
| vinyl | C=CCOC(=O)C(N)C=C | C=CC[O] + C=CC(N)[C]=O | 4.317 |
| methyl | C=CC(N)C(=O)OCC | C=CC(N)[C]=O + CC[O] | 4.319 |
| phenyl | C=CC(N)C(=O)OCc1ccccc1 | C=CC(N)[C]=O + [O]Cc1ccccc1 | 4.322 |